# Enthalpies of isomers (computed, isolated molecules, 298.15 K, from a machine-learned potential, ±0.3 kcal/mol)

## C12H11ClO4

| isomer | ΔH relative to the lowest isomer listed (kcal/mol) |
| --- | --- |
| COC(=O)[C@H]1COC(=O)[C@H]1c1ccc(Cl)cc1 | 1.1 |
| COC(=O)[C@H]1COC(=O)[C@@H]1c1ccc(Cl)cc1 | 0.0 |

## C13H16F3P

| isomer | ΔH relative to the lowest isomer listed (kcal/mol) |
| --- | --- |
| CP(C)[C@H]1CC[C@H]1c1ccc(C(F)(F)F)cc1 | 0.6 |
| CP(C)[C@H]1CC[C@@H]1c1ccc(C(F)(F)F)cc1 | 0.0 |

## C10H14F3N5O2S

| isomer | ΔH relative to the lowest isomer listed (kcal/mol) |
| --- | --- |
| C[C@]1(OC(F)(F)F)C[C@H](NCc2nnns2)[C@@H]2OCN[C@H]21 | 13.6 |
| C[C@]1(OC(F)(F)F)C[C@@H](NCc2nnns2)[C@H]2OCN[C@H]21 | 0.0 |
| C[C@]1(OC(F)(F)F)C[C@H](NCc2nnns2)[C@H]2OCN[C@@H]21 | 14.2 |